## Tautomers, calculated (gas phase, 298.15 K, machine-learned potential, ±2 kJ/mol)

tautomer A: tautomer B; ΔH (A to B) (kJ/mol); ΔG (A to B) (kJ/mol); B at equilibrium (%)
COC(O)=C1C=C(SC)N=N1: COC(=O)c1cc(SC)n[nH]1; -133; -134; >99
COC(=O)C1C=C(SC)N=N1: COC(=O)c1cc(SC)n[nH]1; -135; -133; >99
COC(=O)c1cc(SC)[nH]n1: COC(=O)c1cc(SC)n[nH]1; -12; -11; 99